**Conformers (calculated, gas phase, atoms numbered as in the SMILES, hydrogens last, machine-learned potential, ±0.4 kJ/mol)**

CC(=O)COC(=N)C[Si](C)(C)C

| conformer | shape | ΔE (kJ/mol) |
| --- | --- | --- |
| 1 | C1-C2-C4-O5 160°; C2-C4-O5-C6 -69°; C4-O5-C6-N7 -5°; O5-C6-C8-Si9 -82°; C6-C8-Si9-C10 68° | 0.0 |
| 2 | C1-C2-C4-O5 10°; C2-C4-O5-C6 78°; C4-O5-C6-N7 -5°; O5-C6-C8-Si9 -90°; C6-C8-Si9-C10 51° | 8.0 |
| 3 | C1-C2-C4-O5 -10°; C2-C4-O5-C6 175°; C4-O5-C6-N7 1°; O5-C6-C8-Si9 88°; C6-C8-Si9-C10 -174° | 10.2 |
| 4 | C1-C2-C4-O5 -179°; C2-C4-O5-C6 -176°; C4-O5-C6-N7 -1°; O5-C6-C8-Si9 -85°; C6-C8-Si9-C10 177° | 15.2 |

FC(F)(F)O/C(=C\c1ccncc1)c1nnn[nH]1

| conformer | shape | ΔE (kJ/mol) |
| --- | --- | --- |
| 1 | F1-C2-O5-C6 -67°; C2-O5-C6-C7 -93°; C6-C7-C8-C9 -21°; O5-C6-C14-N15 179° | 0.0 |
| 2 | F1-C2-O5-C6 179°; C2-O5-C6-C7 103°; C6-C7-C8-C9 -163°; O5-C6-C14-N15 -26° | 17.1 |